Computed bond lengths and angles of FC(F)(F)[C@@H]1CN[C@@H]2CCC[C@@H]2C1 (isolated molecules, atoms numbered as in the SMILES, hydrogens last):

bond	length (Å)
F1-C2	1.340
C2-F3	1.340
C2-F4	1.344
C2-C5	1.506
C5-C6	1.553
C6-N7	1.453
N7-C8	1.456
C8-C9	1.525
C9-C10	1.525
C10-C11	1.531
C11-C12	1.541
C12-C13	1.521
C13-C5	1.531
C12-C8	1.563

angle	value (degrees)
F1-C2-F3	106.9
F1-C2-F4	106.9
F1-C2-C5	112.2
F3-C2-F4	106.7
F3-C2-C5	111.9
F4-C2-C5	111.8
C2-C5-C6	110.4
C2-C5-C13	110.4
C6-C5-C13	110.9
C5-C6-N7	113.8
C6-N7-C8	110.6
N7-C8-C9	113.1
N7-C8-C12	114.7
C9-C8-C12	105.1